**Isomers (calculated, isolated molecules, 298.15 K)**

C8H17NOS (±0.5 kcal/mol):

isomer                         ΔH relative to the lowest isomer listed (kcal/mol)
CSCNC(=O)CC(C)(C)C             0.0
NC[C@@]1(CCO)CCCSC1            15.2
CC(C)(C)CC(=S)OCCN             19.3
CO[C@@H]1[C@@H](C)NCC[C@H]1SC  26.6

C9H13NO (±0.2 kcal/mol):

isomer                         ΔH relative to the lowest isomer listed (kcal/mol)
C#C[C@@H]1CC[C@H](NC(C)=O)C1   0.0
C#C[C@@H]1CC[C@@H](NC(C)=O)C1  1.0

C15H25NO (±0.3 kcal/mol):

isomer                                          ΔH relative to the lowest isomer listed (kcal/mol)
C=C[C@@]12CCC[C@@H](N)CC[C@@H]1CC[C@H](C=O)C2   1.3
C=C[C@@]12CCC[C@@H](N)CC[C@@H]1CC[C@@H](C=O)C2  3.4
C=C[C@@]12CCC[C@@H](N)CC[C@H]1CC[C@@H](C=O)C2   2.5
C=C[C@@]12CCC[C@@H](N)CC[C@H]1CC[C@H](C=O)C2    0.0